Geometry of CC#C/C=C\[C@H](C=O)C1CC1, C10H12O (computed, isolated molecules, Å, at the energy minimum):

23
C10H12O
C 3.1698 -0.3848 2.5377
C 2.1782 -0.9994 1.6621
C 1.3548 -1.5062 0.9355
C 0.3893 -2.1168 0.0821
C -0.6637 -1.4663 -0.4357
C -0.9869 -0.0226 -0.1752
C -2.0180 0.0141 0.9390
O -3.1441 0.4261 0.8146
C -1.4524 0.6969 -1.4097
C -0.4232 1.1549 -2.4011
C -1.1585 2.1593 -1.5541
H 2.8080 0.5675 2.9205
H 3.3872 -1.0327 3.3848
H 4.0989 -0.2053 1.9998
H 0.5350 -3.1630 -0.1529
H -1.3544 -2.0099 -1.0689
H -0.0852 0.4552 0.2238
H -1.6671 -0.4040 1.8997
H -2.4007 0.3578 -1.8028
H -0.6661 1.1029 -3.4509
H 0.6124 0.9588 -2.1632
H -1.9020 2.7792 -2.0298
H -0.6114 2.6383 -0.7552

Rotational constants (GHz): 1.458, 0.598, 0.546